Proton affinities, computed (isolated molecules, 298.15 K, ±2 kJ/mol)

CC(=O)CC=CCCl

ion formed	atom	proton affinity (kJ/mol)
CC(=[OH+])CC=CCCl	O	841

COP(=O)(CCCc1ccccc1)OC

ion formed	atom	proton affinity (kJ/mol)
COP(=[OH+])(CCCc1ccccc1)OC	O	933
COP(=O)(CCCc1ccccc1)[OH+]C	O	827

COCc1ncccc1CO

ion formed	atom	proton affinity (kJ/mol)
COCc1[nH+]cccc1CO	N	968

CC(C)(CC=O)c1ccccc1

ion formed	atom	proton affinity (kJ/mol)
CC(C)(CC=[OH+])c1ccccc1	O	841

O=Cc1ncc(S)cn1

ion formed	atom	proton affinity (kJ/mol)
O=Cc1ncc(S)c[nH+]1	N	890
[OH+]=Cc1ncc(S)cn1	O	841
O=Cc1ncc([SH2+])cn1	S	714